**Calculated electron affinities of radicals (gas phase, 298.15 K, ±0.02 eV)**

radical: anion | electron affinity (eV)
N#C[CH]CCCC(=O)O: N#C[CH-]CCCC(=O)O | 1.985
N#CCCC[CH]C(=O)O: N#CCCC[CH-]C(=O)O | 2.229
N#CCCCCC([O])=O: N#CCCCCC(=O)[O-] | 3.775
[O]Cc1nc2c(o1)CCC(Cl)C2: [O-]Cc1nc2c(o1)CCC(Cl)C2 | 2.335